Distorted molecules, calculated positions (Å), displacements from the relaxed shape (Å), forces (eV/Å, ±0.009) and work on the way back, half of force times distance (eV). Atoms in the order of the SMILES, hydrogens last

NCc1cccc(C=O)c1:

atom x y z dx dy dz Fx Fy Fz work
N1 -2.743 0.595 0.438 0.000 0.000 0.000 -0.060 0.004 0.002 0.000
C2 -1.567 1.454 0.523 0.000 0.000 0.000 0.031 0.016 -0.029 0.000
C3 -0.326 0.718 0.082 0.000 0.000 0.000 -0.015 0.019 0.003 0.000
C4 0.664 1.367 -0.649 0.000 0.000 0.000 -0.396 0.962 -0.126 0.000
C5 1.832 0.703 -1.029 0.000 0.000 0.000 -1.836 5.132 -0.755 0.000
C6 1.840 -0.516 -0.628 -0.178 0.107 0.057 9.679 -6.647 -2.785 1.296
C7 1.028 -1.286 0.044 0.000 0.000 0.000 -4.008 -0.759 2.322 0.000
C8 1.198 -2.703 0.425 0.000 0.000 0.000 0.488 -0.056 -0.245 0.000
O9 2.172 -3.371 0.161 0.000 0.000 0.000 -0.125 0.066 0.041 0.000
C10 -0.134 -0.621 0.422 0.000 0.000 0.000 -0.756 -0.329 0.493 0.000
H11 -2.956 0.389 -0.530 0.000 0.000 0.000 0.007 0.003 0.007 0.000
H12 -3.551 1.065 0.825 0.000 0.000 0.000 0.024 -0.011 -0.008 0.000
H13 -1.451 1.747 1.567 0.000 0.000 0.000 -0.012 0.005 0.017 0.000
H14 -1.647 2.378 -0.059 0.000 0.000 0.000 -0.001 -0.011 0.009 0.000
H15 0.522 2.403 -0.929 0.000 0.000 0.000 -0.115 0.078 0.030 0.000
H16 2.585 1.228 -1.600 0.000 0.000 0.000 0.096 -0.376 0.080 0.000
H17 2.910 -1.166 -0.967 0.000 0.000 0.000 -2.911 1.729 0.933 0.000
H18 0.352 -3.138 0.986 0.000 0.000 0.000 0.012 0.109 -0.034 0.000
H19 -0.905 -1.141 0.976 0.000 0.000 0.000 -0.105 0.065 0.041 0.000

Sum of the work: 1.296 eV. Energy above the relaxed shape: 1.422 eV

N#CCC/C=C/C(=O)O:

atom x y z dx dy dz Fx Fy Fz work
N1 -0.624 1.832 -3.906 -0.019 0.014 0.047 -0.066 0.715 -0.960 0.017
C2 -0.635 1.450 -2.824 -0.017 0.056 0.053 0.449 -0.406 -1.478 0.054
C3 -0.587 0.791 -1.588 0.018 -0.060 -0.068 0.567 2.624 3.555 0.194
C4 0.805 0.187 -1.201 0.067 -0.015 -0.003 -2.355 1.391 -0.408 0.089
C5 0.821 -0.418 0.123 -0.002 -0.034 -0.050 -0.414 0.267 3.117 0.082
C6 -0.159 -0.324 1.110 -0.016 0.062 0.017 5.314 -2.380 -1.642 0.130
C7 0.147 -1.043 2.348 0.043 -0.029 -0.060 0.106 -1.988 4.991 0.119
O8 1.153 -1.639 2.813 0.025 -0.095 0.056 -2.666 2.222 -2.576 0.211
O9 -1.012 -1.010 3.244 -0.030 -0.085 0.040 1.251 0.851 -2.992 0.115
H10 -0.839 1.694 -0.867 -0.023 0.031 -0.043 0.444 -1.907 -0.734 0.019
H11 -1.411 0.132 -1.522 0.004 0.005 -0.088 -0.644 -0.996 0.199 0.013
H12 1.540 0.977 -1.304 0.004 0.039 0.012 0.335 -0.101 -0.019 0.001
H13 0.948 -0.560 -1.917 -0.003 0.023 0.010 0.881 -1.169 -1.231 0.021
H14 1.787 -0.865 0.439 0.023 -0.012 -0.003 -0.792 0.143 -0.216 0.010
H15 -1.089 0.001 0.912 0.029 -0.051 -0.024 -2.976 1.247 -0.224 0.072
H16 -0.726 -1.348 4.080 0.016 0.006 0.045 0.564 -0.513 0.618 -0.017

Sum of the work: 1.130 eV. Energy above the relaxed shape: 1.174 eV

CP(C)N1CCN=N1:

atom x y z dx dy dz Fx Fy Fz work
C1 -1.489 -1.017 -1.308 -0.082 -0.100 0.118 6.609 1.924 -6.488 0.750
P2 0.272 -1.229 -0.702 -0.008 -0.043 0.056 -0.543 4.819 -3.164 0.190
C3 -0.145 -2.295 0.476 -0.034 0.114 -0.063 0.235 -3.602 6.273 0.407
N4 0.419 0.308 0.154 -0.089 0.101 -0.082 -0.199 -1.362 0.232 0.069
C5 1.236 1.431 -0.348 0.024 0.033 -0.102 0.184 -1.355 5.934 0.323
C6 0.813 2.383 0.903 -0.034 0.005 0.048 2.810 0.412 0.292 0.040
N7 -0.371 1.806 1.561 0.016 0.006 0.112 1.152 3.876 0.321 -0.039
N8 -0.535 0.716 1.136 -0.026 0.101 0.048 -0.702 -5.238 -2.028 0.304
H9 -2.182 -0.672 -0.757 -0.053 0.052 -0.125 -4.992 1.373 4.538 0.116
H10 -1.475 -0.158 -2.166 -0.075 -0.079 -0.044 0.480 -1.214 1.877 0.011
H11 -1.604 -1.747 -2.030 0.101 0.062 -0.052 -1.262 -2.367 -0.698 0.119
H12 -0.929 -2.016 1.180 -0.022 0.040 -0.012 -0.307 0.356 -0.337 -0.013
H13 0.685 -2.550 1.214 -0.097 0.059 0.086 -0.488 0.346 -1.092 0.013
H14 -0.426 -3.253 0.091 -0.006 0.081 0.036 -0.186 -0.531 -0.623 0.032
H15 2.308 1.097 -0.224 0.031 -0.111 0.102 -1.171 0.911 -0.961 0.118
H16 0.820 1.724 -1.234 -0.009 0.006 -0.014 -0.159 1.160 -2.547 -0.022
H17 0.643 3.385 0.542 -0.005 -0.005 0.024 -0.147 0.372 0.334 -0.003
H18 1.625 2.390 1.758 0.031 -0.020 0.108 -1.315 0.119 -1.862 0.122

Sum of the work: 2.537 eV. Energy above the relaxed shape: 2.563 eV

C=CCOC(=O)/C=C/Br:

atom x y z dx dy dz Fx Fy Fz work
C1 1.279 1.515 -2.566 -0.021 -0.011 -0.018 1.363 2.102 1.974 0.044
C2 1.094 0.571 -1.662 0.034 0.009 0.000 -0.873 -1.426 0.310 0.021
C3 1.326 0.745 -0.182 -0.011 0.020 0.023 1.068 -0.763 -0.919 0.024
O4 0.118 0.639 0.569 -0.005 -0.002 -0.007 0.365 0.210 -0.093 0.001
C5 -0.270 -0.609 0.805 0.044 -0.005 -0.012 -3.134 0.789 1.700 0.081
O6 0.224 -1.615 0.428 -0.006 -0.011 0.010 1.179 -1.115 -0.677 0.001
C7 -1.573 -0.563 1.654 -0.031 0.006 0.013 2.423 -1.364 -1.507 0.051
C8 -2.106 -1.732 1.978 0.008 -0.011 -0.003 -0.171 0.050 0.105 0.001
Br9 -3.653 -1.787 3.029 0.010 0.028 0.006 -0.116 -0.217 0.045 0.003
H10 1.148 1.372 -3.585 0.033 -0.009 0.017 -0.302 -0.264 -1.582 0.017
H11 1.714 2.510 -2.228 0.021 0.024 0.013 -0.727 -1.242 -0.573 0.026
H12 0.713 -0.426 -1.971 0.045 -0.029 0.003 0.306 0.776 0.258 0.004
H13 1.715 1.745 -0.015 -0.018 0.031 -0.023 0.088 -0.109 0.328 0.006
H14 2.029 -0.075 0.141 0.004 -0.036 -0.011 -0.574 1.040 -0.044 0.020
H15 -1.910 0.389 1.909 0.024 -0.001 -0.033 -0.736 1.177 0.531 0.018
H16 -1.690 -2.690 1.665 0.025 -0.015 -0.009 -0.160 0.356 0.143 0.005

Sum of the work: 0.325 eV. Energy above the relaxed shape: 0.330 eV

N#Cc1ccc(/C=C\[C@@H](O)C(F)F)cc1:

atom x y z dx dy dz Fx Fy Fz work
N1 2.096 -3.465 3.985 -0.020 0.008 -0.011 0.300 -0.564 0.470 0.008
C2 1.733 -2.592 3.328 0.005 0.019 0.002 -0.320 0.399 -0.401 -0.003
C3 1.250 -1.529 2.500 -0.001 0.015 0.003 0.608 -0.192 0.398 0.001
C4 0.089 -1.692 1.781 0.011 0.015 0.023 -0.952 -0.768 -0.366 0.015
C5 -0.416 -0.700 0.987 -0.032 -0.025 0.033 3.532 3.377 0.642 0.088
C6 0.290 0.581 0.868 -0.031 0.049 -0.005 0.664 -3.233 1.479 0.093
C7 -0.110 1.673 0.013 0.011 0.019 -0.019 -0.384 -0.896 -0.068 0.010
C8 -0.717 1.576 -1.175 -0.014 -0.010 -0.002 0.123 -0.016 0.422 0.001
C9 -1.032 0.325 -1.918 -0.034 0.004 0.005 1.934 -0.746 -0.170 0.035
O10 -2.281 -0.242 -1.654 0.001 -0.022 -0.011 -1.357 1.163 -0.168 0.013
C11 -0.847 0.552 -3.418 0.044 0.017 0.002 -2.681 -1.598 0.367 0.072
F12 -1.785 1.479 -3.780 0.008 -0.002 0.028 0.034 0.504 -0.353 0.005
F13 0.341 0.986 -3.731 0.000 -0.010 0.009 1.404 0.596 -0.331 0.004
C14 1.490 0.660 1.644 0.009 -0.029 0.003 -0.712 2.317 -1.313 0.039
C15 1.969 -0.338 2.426 0.017 0.000 -0.015 0.055 -1.151 0.973 0.007
H16 -0.471 -2.617 1.794 -0.001 0.018 -0.030 0.209 -0.119 0.293 0.006
H17 -1.254 -0.805 0.440 0.056 -0.010 0.030 -2.819 -0.597 -1.552 0.099
H18 0.114 2.614 0.436 0.032 -0.026 0.003 0.163 1.149 0.057 0.012
H19 -0.944 2.488 -1.664 0.022 -0.024 0.004 -0.263 0.739 -0.479 0.013
H20 -0.273 -0.447 -1.669 0.011 0.009 -0.017 -0.470 0.319 0.080 0.002
H21 -2.941 0.491 -1.759 -0.007 0.019 0.029 0.760 -1.137 0.145 0.011
H22 -1.122 -0.371 -3.980 -0.030 0.001 0.007 0.502 0.559 0.300 0.006
H23 2.058 1.600 1.610 0.035 -0.025 0.012 -0.288 -0.379 -0.059 0.001
H24 2.847 -0.257 3.061 -0.007 -0.042 0.039 -0.040 0.276 -0.366 0.013

Sum of the work: 0.552 eV. Energy above the relaxed shape: 0.547 eV

S/C=C(/CCl)C1CC1:

atom x y z dx dy dz Fx Fy Fz work
S1 2.841 0.520 0.585 -0.029 0.078 0.047 3.032 -3.426 -0.772 0.196
C2 1.737 -0.756 0.146 0.037 0.051 -0.056 -3.409 -2.096 -0.186 0.111
C3 0.294 -0.629 0.144 -0.069 0.076 -0.022 11.363 -11.168 -2.069 0.794
C4 -0.378 -1.963 0.016 0.062 -0.027 0.106 -3.580 1.497 -3.160 0.299
Cl5 -1.303 -2.317 1.499 0.120 0.057 0.143 -0.019 -0.243 0.014 0.007
C6 -0.321 0.433 0.401 0.055 -0.124 -0.033 -7.312 12.974 3.696 1.066
C7 -0.145 1.812 -0.354 0.034 0.048 0.097 0.747 -10.741 -6.895 0.579
C8 -1.539 0.810 -0.477 -0.071 -0.186 0.024 1.715 4.140 2.268 0.419
H9 2.048 1.444 0.747 0.055 0.019 -0.017 -2.777 2.643 0.416 0.055
H10 2.057 -1.899 -0.046 -0.116 -0.134 -0.070 0.082 3.163 0.601 0.238
H11 -1.191 -1.716 -0.873 -0.029 0.080 0.016 1.380 -0.985 2.272 0.041
H12 0.077 -2.879 -0.363 -0.113 -0.087 -0.054 0.772 0.524 0.557 0.081
H13 -0.391 0.802 1.535 0.166 0.038 0.053 -0.398 -1.303 -1.986 0.110
H14 0.529 1.728 -1.363 0.032 0.076 -0.077 -1.666 0.019 2.525 0.123
H15 -0.167 2.706 -0.069 0.017 -0.034 -0.079 -0.707 6.821 3.322 0.253
H16 -1.757 0.390 -1.427 -0.110 -0.003 -0.048 0.314 -0.472 -0.499 0.005
H17 -2.328 1.482 -0.061 0.022 0.038 0.009 0.463 -1.345 -0.106 0.021

Sum of the work: 4.399 eV. Energy above the relaxed shape: 4.300 eV